## Conformers (calculated, gas phase, atoms numbered as in the SMILES, hydrogens last, ±0.1 kcal/mol)

### CC(C)(C)[C@H]1CC(=O)N(S)C1

conformer,shape,relative energy (kcal/mol)
1,C1-C2-C5-C6 -58°; C7-N9-S10-H24 81°,0.00
2,C1-C2-C5-C6 62°; C7-N9-S10-H24 4°,1.21
3,C1-C2-C5-C6 180°; C7-N9-S10-H24 0°,1.70

### CC(C)(C)N1C[C@H](C=O)CC1=O

conformer,shape,relative energy (kcal/mol)
1,C1-C2-N5-C6 141°; C6-C7-C8-O9 10°,0.00
2,C1-C2-N5-C6 -25°; C6-C7-C8-O9 0°,0.65
3,C1-C2-N5-C6 -97°; C6-C7-C8-O9 123°,1.24

### CC(C)(C)N1C[C@H](CO)CC1=O

conformer,shape,relative energy (kcal/mol)
1,C1-C2-N5-C6 141°; C6-C7-C8-O9 64°; C7-C8-O9-H27 -178°,0.00
2,C1-C2-N5-C6 -143°; C6-C7-C8-O9 59°; C7-C8-O9-H27 179°,0.37

### CC(C)(C)N1C[C@H](F)CC1=O

conformer,shape,relative energy (kcal/mol)
1,C1-C2-N5-C6 22°,0.00
2,C1-C2-N5-C6 -142°,0.91

### CC(C)(C)N1C[C@H](O)CC1=O

conformer,shape,relative energy (kcal/mol)
1,C1-C2-N5-C6 24°; C6-C7-O8-H24 -59°,0.00
2,C1-C2-N5-C6 -100°; C6-C7-O8-H24 -167°,0.46
3,C1-C2-N5-C6 -26°; C6-C7-O8-H24 173°,0.76
4,C1-C2-N5-C6 139°; C6-C7-O8-H24 66°,0.86

### CC(C)(C)N1C[C@H]([N+](=O)[O-])CC1=O

conformer,shape,relative energy (kcal/mol)
1,C1-C2-N5-C6 -98°; C6-C7-N8-O9 67°,0.00
2,C1-C2-N5-C6 -25°; C6-C7-N8-O9 -61°,0.19